**Computed geometry (isolated molecules, Å, at the energy minimum)**

**C#C/C=C\c1cc(C)c2cc(C(=O)CN)ncc2c1C(N)=O, C17H15N3O2**

Rotational constants (GHz): 0.532, 0.155, 0.125

37
C#C/C=C\c1cc(C)c2cc(C(=O)CN)ncc2c1C(N)=O C17H15N3O2
C 0.75 -2.99 0.37
O 1.24 3.54 0.66
H 2.05 0.85 5.39
C 0.64 1.28 1.11
H -0.21 -2.74 5.48
H -0.31 -2.12 -1.87
C 1.12 0.41 2.08
H -0.24 -3.39 0.17
H 1.16 -3.51 1.24
C -1.83 0.41 -4.81
N -0.18 3.17 2.37
C -1.30 -0.64 -3.84
C 1.15 -0.98 1.81
H -0.68 2.51 2.94
H 2.16 1.89 3.30
C -0.30 -1.07 -1.61
C -0.35 1.61 -1.15
C 0.61 2.77 1.35
C 1.66 0.93 3.35
C 1.58 0.35 4.56
H -2.96 -0.85 -5.91
H 1.56 -1.64 2.56
H -1.52 -0.55 -6.56
H -1.04 1.16 -4.96
C 0.89 -0.86 4.87
C 0.70 -1.51 0.63
H 1.38 -3.22 -0.49
C -0.78 -0.16 -2.52
O -1.31 -1.82 -4.12
H -2.63 0.96 -4.30
N -2.29 -0.10 -6.08
C 0.30 -1.86 5.20
H -0.22 4.15 2.59
H -0.36 2.68 -1.00
C 0.17 0.77 -0.13
C 0.19 -0.62 -0.37
N -0.81 1.18 -2.30

**CC(C)n1c2c(c(S)c1C(=O)[C@H]1CO1)CC2, C12H15NO2S**

Rotational constants (GHz): 0.652, 0.419, 0.270

31
CC(C)n1c2c(c(S)c1C(=O)[C@H]1CO1)CC2 C12H15NO2S
H -0.96 -0.65 3.57
N -0.30 0.36 0.45
C -2.62 0.60 -0.29
C -0.03 -0.26 3.15
C 0.51 -0.28 -0.51
O -0.28 0.93 -2.37
H -2.05 1.42 2.28
C 0.03 -0.19 1.64
H -3.42 1.32 -0.47
C 1.13 -1.33 3.01
C -1.67 2.08 1.50
H -2.97 -0.12 0.46
H 1.12 -1.94 -2.68
H 0.87 -2.32 3.37
H -2.41 0.08 -1.22
C 1.39 -1.19 0.16
C 1.03 -1.11 1.51
H -1.04 2.01 -0.54
O 2.47 -0.39 -3.23
H -2.42 2.84 1.31
H 2.07 -1.02 3.47
H 0.26 0.65 3.67
C 1.43 -0.38 -4.22
H -0.77 2.57 1.88
H 1.57 -1.10 -5.02
S 2.67 -2.22 -0.44
C -1.39 1.32 0.22
C 0.40 0.02 -1.92
H 1.07 0.60 -4.49
C 1.16 -0.87 -2.87
H 3.15 -1.42 -1.40

**C=C(C)C(=S)CCCO, C7H12OS**

Rotational constants (GHz): 1.981, 0.988, 0.758

21
C=C(C)C(=S)CCCO C7H12OS
H -0.28 1.69 0.98
O -0.93 -1.01 2.89
H -1.82 1.31 1.75
H 2.50 -1.05 -1.37
C 1.78 -0.74 -2.13
S 0.14 -2.26 -0.09
H -0.86 -1.71 2.23
H 0.99 1.79 -2.55
C -0.18 0.10 2.41
H 0.80 -0.23 2.04
H 2.29 -0.09 -2.85
C -0.20 -0.72 -0.52
C 0.63 -0.01 -1.51
H -0.45 1.82 -1.40
C 0.37 1.27 -1.84
H -2.05 -0.75 0.50
H -0.01 0.75 3.26
H 1.45 -1.64 -2.64
C -0.92 0.87 1.32
H -1.88 0.61 -0.59
C -1.35 -0.00 0.14

**C#C[C@H](Br)CCC#N, C6H6BrN**

Rotational constants (GHz): 1.707, 0.969, 0.719

14
C#C[C@H](Br)CCC#N C6H6BrN
Br 1.74 1.21 -1.17
C -0.67 1.30 1.89
H 1.35 0.87 1.62
C 0.17 -0.54 0.47
H -0.76 -1.10 0.59
C -0.25 -0.59 -1.96
N -1.53 2.06 1.98
C -0.52 -1.32 -2.87
C 0.41 0.33 1.71
H 0.46 -0.30 2.60
H -0.76 -1.96 -3.69
C 0.06 0.26 -0.82
H -0.68 1.05 -0.73
H 0.98 -1.26 0.38

**c1nc2nnoc2cc1O[C@H]1CC[C@H]2CCCCN[C@H]2O1, C14H18N4O3**

Rotational constants (GHz): 0.689, 0.155, 0.139

39
c1nc2nnoc2cc1O[C@H]1CC[C@H]2CCCCN[C@H]2O1 C14H18N4O3
H -3.19 -2.60 2.09
C -1.44 -0.76 -1.75
O 0.04 -0.09 0.02
H -1.12 2.14 -1.20
N 1.84 1.39 -0.20
H 2.43 0.92 0.47
H -0.98 2.36 -2.93
C -2.16 -2.75 2.39
O 1.56 -3.37 3.65
H 1.88 4.27 -0.39
H 1.39 3.32 -2.45
C 1.05 0.42 -0.88
N -1.93 -3.41 3.51
H 1.71 -0.42 -1.14
H 0.01 -2.00 -0.73
H 0.12 2.10 0.79
N 1.13 -4.13 4.90
C 0.42 -3.06 3.06
H -2.18 -0.02 -1.47
C 0.50 3.45 -1.82
C 0.19 -2.36 1.88
H 1.64 2.72 1.38
C -0.44 -0.21 -2.76
C -0.68 -1.17 -0.51
H 0.22 -1.01 -3.09
C -0.65 -3.55 3.81
C 0.94 3.72 -0.38
O -1.61 -1.58 0.45
H -0.97 0.15 -3.65
H 1.22 1.13 -2.86
C 1.10 2.47 0.47
C 0.40 0.93 -2.17
C -0.40 2.23 -2.01
H -0.01 4.34 -2.20
H 0.21 4.36 0.12
C -1.15 -2.21 1.56
N -0.10 -4.18 4.91
H -1.97 -1.63 -2.16
H 0.99 -1.93 1.30

**c1nc2nnoc2cc1O[C@H]1CC[C@@H]2CCCCN[C@@H]2O1, C14H18N4O3**

Rotational constants (GHz): 0.658, 0.165, 0.136

39
c1nc2nnoc2cc1O[C@H]1CC[C@@H]2CCCCN[C@@H]2O1 C14H18N4O3
N 3.17 -2.34 -3.83
C -2.12 -1.29 0.92
O 3.17 1.15 -3.55
H -0.86 3.82 2.61
C 3.37 -1.02 -3.93
H -0.81 -1.17 2.60
H -0.82 -3.01 0.71
H -1.96 2.21 3.99
H -0.41 1.52 3.60
C -0.21 2.58 0.99
C -1.26 -0.47 1.88
H -0.60 -0.70 -1.25
H -1.89 -2.74 -0.68
O 0.62 -0.83 0.40
H 0.66 0.50 1.86
H -2.89 -1.83 1.48
C -1.20 2.90 2.12
N -0.42 1.30 0.31
H -2.92 0.90 1.99
H -2.18 3.12 1.69
C -2.11 0.56 2.64
H 0.81 2.58 1.38
C 2.72 -0.04 -3.20
H 1.27 0.35 -1.63
C -0.18 -1.45 -0.57
C -0.08 0.17 1.14
C -1.29 -2.25 0.08
H -2.66 -0.60 0.25
C 1.54 -1.74 -2.14
H 2.05 -3.73 -2.81
N 4.26 -0.37 -4.78
O 0.64 -2.32 -1.30
H -0.26 3.38 0.24
C 1.76 -0.38 -2.25
C -1.37 1.80 3.17
N 4.20 0.85 -4.62
H -1.37 1.25 -0.02
H -2.60 0.04 3.47
C 2.26 -2.67 -2.94